# Enthalpies of homolysis, calculated (gas phase, 298.15 K, machine-learned potential, ±0.5 kcal/mol)

## CC(O)C(O)c1cccs1

bond  radicals formed                             enthalpy of homolysis (kcal/mol)
C-H   CC(O)C(O)c1cc[c]s1 + [H] (hydrogen atom)    117.5
C-H   CC(O)C(O)c1c[c]cs1 + [H] (hydrogen atom)    115.6
C-H   CC(O)C(O)c1[c]ccs1 + [H] (hydrogen atom)    115.6
O-H   CC(O)C([O])c1cccs1 + [H] (hydrogen atom)    107.3
O-H   CC([O])C(O)c1cccs1 + [H] (hydrogen atom)    106.8
C-C   CC(O)[CH]O + [c]1cccs1                      106.4
C-H   [CH2]C(O)C(O)c1cccs1 + [H] (hydrogen atom)  103.5
C-O   C[CH]C(O)c1cccs1 + [OH] (hydroxyl radical)  98.5
C-H   C[C](O)C(O)c1cccs1 + [H] (hydrogen atom)    94.3
C-C   [CH3] (methyl radical) + O[CH]C(O)c1cccs1   88.1
C-O   CC(O)[CH]c1cccs1 + [OH] (hydroxyl radical)  83.2
C-H   CC(O)[C](O)c1cccs1 + [H] (hydrogen atom)    82.5
C-C   C[CH]O + O[CH]c1cccs1                       73.6

## CC(O)C(O)c1ccncc1

bond  radicals formed                              enthalpy of homolysis (kcal/mol)
C-H   CC(O)C(O)c1[c]cncc1 + [H] (hydrogen atom)    113.1
C-H   CC(O)C(O)c1c[c]ncc1 + [H] (hydrogen atom)    107.5
O-H   CC([O])C(O)c1ccncc1 + [H] (hydrogen atom)    106.8
O-H   CC(O)C([O])c1ccncc1 + [H] (hydrogen atom)    106.7
C-H   [CH2]C(O)C(O)c1ccncc1 + [H] (hydrogen atom)  102.4
C-C   CC(O)[CH]O + [c]1ccncc1                      100.4
C-O   C[CH]C(O)c1ccncc1 + [OH] (hydroxyl radical)  98.0
C-H   C[C](O)C(O)c1ccncc1 + [H] (hydrogen atom)    94.5
C-C   [CH3] (methyl radical) + O[CH]C(O)c1ccncc1   88.4
C-O   CC(O)[CH]c1ccncc1 + [OH] (hydroxyl radical)  87.0
C-H   CC(O)[C](O)c1ccncc1 + [H] (hydrogen atom)    83.2
C-C   C[CH]O + O[CH]c1ccncc1                       73.5

## CCC(O)C(O)C(F)(F)F

bond  radicals formed                                 enthalpy of homolysis (kcal/mol)
C-F   CCC(O)C(O)[C](F)F + [F] (fluorine atom)         128.0
O-H   CCC(O)C([O])C(F)(F)F + [H] (hydrogen atom)      109.4
O-H   CCC([O])C(O)C(F)(F)F + [H] (hydrogen atom)      107.3
C-H   [CH2]CC(O)C(O)C(F)(F)F + [H] (hydrogen atom)    101.4
C-H   C[CH]C(O)C(O)C(F)(F)F + [H] (hydrogen atom)     100.0
C-O   CCC(O)[CH]C(F)(F)F + [OH] (hydroxyl radical)    97.6
C-O   CC[CH]C(O)C(F)(F)F + [OH] (hydroxyl radical)    97.2
C-H   CCC(O)[C](O)C(F)(F)F + [H] (hydrogen atom)      96.6
C-H   CC[C](O)C(O)C(F)(F)F + [H] (hydrogen atom)      94.9
C-C   CCC(O)[CH]O + F[C](F)F                          94.5
C-C   [CH3] (methyl radical) + [CH2]C(O)C(O)C(F)(F)F  91.4
C-C   [CH2]C (ethyl radical) + O[CH]C(O)C(F)(F)F      87.1
C-C   CC[CH]O + O[CH]C(F)(F)F                         85.9

## CCC(O)C(O)COC

bond  radicals formed                            enthalpy of homolysis (kcal/mol)
O-H   CCC(O)C([O])COC + [H] (hydrogen atom)      107.9
O-H   CCC([O])C(O)COC + [H] (hydrogen atom)      107.3
C-H   [CH2]CC(O)C(O)COC + [H] (hydrogen atom)    101.4
C-H   C[CH]C(O)C(O)COC + [H] (hydrogen atom)     99.8
C-O   CCC(O)[CH]COC + [OH] (hydroxyl radical)    98.1
C-O   CC[CH]C(O)COC + [OH] (hydroxyl radical)    98.1
C-H   [CH2]OCC(O)C(O)CC + [H] (hydrogen atom)    96.8
C-H   CCC(O)C(O)[CH]OC + [H] (hydrogen atom)     96.1
C-H   CCC(O)[C](O)COC + [H] (hydrogen atom)      95.6
C-H   CC[C](O)C(O)COC + [H] (hydrogen atom)      94.0
C-C   [CH3] (methyl radical) + [CH2]C(O)C(O)COC  90.2
C-O   [CH2]C(O)C(O)CC + C[O] (methoxy radical)   87.7
C-C   [CH2]C (ethyl radical) + COCC(O)[CH]O      86.1
C-C   CC[CH]O + COC[CH]O                         85.4
C-C   CCC(O)[CH]O + [CH2]OC                      84.5
C-O   CCC(O)C(O)C[O] + [CH3] (methyl radical)    83.6

## CCC(O)C(O)Cc1ccc(OC)cc1

bond  radicals formed                                      enthalpy of homolysis (kcal/mol)
C-H   CCC(O)C(O)Cc1c[c]c(OC)cc1 + [H] (hydrogen atom)      112.6
C-H   CCC(O)C(O)Cc1[c]cc(OC)cc1 + [H] (hydrogen atom)      112.5
O-H   CCC(O)C([O])Cc1ccc(OC)cc1 + [H] (hydrogen atom)      107.2
O-H   CCC([O])C(O)Cc1ccc(OC)cc1 + [H] (hydrogen atom)      105.9
C-C   [CH2]C(O)C(O)CC + COc1cc[c]cc1                       105.6
C-O   CCC(O)C(O)Cc1cc[c]cc1 + C[O] (methoxy radical)       102.0
C-H   [CH2]CC(O)C(O)Cc1ccc(OC)cc1 + [H] (hydrogen atom)    101.5
C-H   C[CH]C(O)C(O)Cc1ccc(OC)cc1 + [H] (hydrogen atom)     99.7
C-O   CC[CH]C(O)Cc1ccc(OC)cc1 + [OH] (hydroxyl radical)    98.5
C-O   CCC(O)[CH]Cc1ccc(OC)cc1 + [OH] (hydroxyl radical)    98.2
C-H   [CH2]Oc1ccc(CC(O)C(O)CC)cc1 + [H] (hydrogen atom)    98.1
C-H   CCC(O)[C](O)Cc1ccc(OC)cc1 + [H] (hydrogen atom)      95.4
C-H   CC[C](O)C(O)Cc1ccc(OC)cc1 + [H] (hydrogen atom)      94.0
C-C   [CH3] (methyl radical) + [CH2]C(O)C(O)Cc1ccc(OC)cc1  90.2
C-H   CCC(O)C(O)[CH]c1ccc(OC)cc1 + [H] (hydrogen atom)     89.9
C-C   [CH2]C (ethyl radical) + COc1ccc(CC(O)[CH]O)cc1      86.2
C-C   CC[CH]O + COc1ccc(C[CH]O)cc1                         85.8
C-C   CCC(O)[CH]O + [CH2]c1ccc(OC)cc1                      75.1
C-O   CCC(O)C(O)Cc1ccc([O])cc1 + [CH3] (methyl radical)    64.7

## CCC(O)C(O)Cc1ccco1

bond  radicals formed                                 enthalpy of homolysis (kcal/mol)
C-H   CCC(O)C(O)Cc1[c]cco1 + [H] (hydrogen atom)      120.2
C-H   CCC(O)C(O)Cc1cc[c]o1 + [H] (hydrogen atom)      120.1
C-H   CCC(O)C(O)Cc1c[c]co1 + [H] (hydrogen atom)      120.0
C-C   [CH2]C(O)C(O)CC + [c]1ccco1                     113.8
O-H   CCC([O])C(O)Cc1ccco1 + [H] (hydrogen atom)      107.2
O-H   CCC(O)C([O])Cc1ccco1 + [H] (hydrogen atom)      106.7
C-H   [CH2]CC(O)C(O)Cc1ccco1 + [H] (hydrogen atom)    101.5
C-H   C[CH]C(O)C(O)Cc1ccco1 + [H] (hydrogen atom)     99.6
C-O   CC[CH]C(O)Cc1ccco1 + [OH] (hydroxyl radical)    98.1
C-O   CCC(O)[CH]Cc1ccco1 + [OH] (hydroxyl radical)    98.0
C-H   CCC(O)[C](O)Cc1ccco1 + [H] (hydrogen atom)      95.6
C-H   CC[C](O)C(O)Cc1ccco1 + [H] (hydrogen atom)      93.7
C-C   [CH3] (methyl radical) + [CH2]C(O)C(O)Cc1ccco1  89.8
C-C   [CH2]C (ethyl radical) + O[CH]C(O)Cc1ccco1      86.3
C-H   CCC(O)C(O)[CH]c1ccco1 + [H] (hydrogen atom)     86.3
C-C   CC[CH]O + O[CH]Cc1ccco1                         85.9
C-C   CCC(O)[CH]O + [CH2]c1ccco1                      72.1